## Reaction energies, computed (isolated molecules, 298.15 K, machine-learned potential, ±0.03 eV)

{"reaction": "C=CN1CCC(C(F)(F)F)CC1 + Cl ⇌ FC(F)(F)C1CCN(CCCl)CC1", "reaction_enthalpy_ev": -0.403, "delta_g_ev": 0.046}
{"reaction": "C=CN1CCC(C(F)(F)F)CC1 + C=CC=C ⇌ FC(F)(F)C1CCN(C2CC=CCC2)CC1", "reaction_enthalpy_ev": -1.480, "delta_g_ev": -0.828}